**Reaction enthalpies from bond strengths, computed (isolated molecules, 298.15 K, bond dissociation enthalpies in kJ/mol, machine-learned potential, ±3 kJ/mol)**

C=CCC=COCc1ccc(Cl)cc1 + Br -> C=CCC=COCBr + Clc1ccccc1
Broken: C-C in C=CCC=COCc1ccc(Cl)cc1 424, Br-H in Br 365
Formed: C-Br in C=CCC=COCBr 287, C-H in Clc1ccccc1 475
ΔH = 789 - 762 = 27 kJ/mol